Enthalpies of isomers (calculated, gas phase, 298.15 K):

C13H16ClN (±1 kJ/mol):

isomer	ΔH relative to the lowest isomer listed (kJ/mol)
Nc1ccc([C@H]2C=CCC[C@@H]2CCl)cc1	0.0
Nc1ccc([C@H]2C=CCC[C@H]2CCl)cc1	4.0

C6H14O3SSi (±0.9 kJ/mol):

isomer	ΔH relative to the lowest isomer listed (kJ/mol)
C[Si](C)(C)O/C=C\S(C)(=O)=O	7.1
C[Si](C)(C)O/C=C/S(C)(=O)=O	0.0

C7H4ClN3O2 (±2 kJ/mol):

isomer	ΔH relative to the lowest isomer listed (kJ/mol)
O=[N+]([O-])c1ccc2nc(Cl)[nH]c2c1	0.0
O=[N+]([O-])c1nc2ccc(Cl)cc2[nH]1	19.3

C11H15NO3 (±3 kJ/mol):

isomer	ΔH relative to the lowest isomer listed (kJ/mol)
CO/C(COc1ccccc1)=N/CCO	160.1
N[C@H](CO)C(=O)OCCc1ccccc1	25.1
NC[C@H](COc1ccccc1)CC(=O)O	17.6
COc1ccc([C@H](N)CCC(=O)O)cc1	16.5
COCOC(=O)c1cccc(N(C)C)c1	95.1
CNc1ccccc1O[C@H](O)/C=C/OC	181.3
COC(C[C@H]1CO1)(OC)c1ccncc1	245.6
CC(=O)C[C@H]1C(=O)NC(=O)[C@@H]1C1CCC1	0.0
O=C(O)[C@H](Cc1ccccc1)NCCO	16.2
CN(C)c1cccc(C(=O)OCCO)c1	64.4
COCC[C@H](N=O)c1ccc(OC)cc1	350.4
Nc1ccc(CC(=O)OCCCO)cc1	1.9